Bond dissociation enthalpies, calculated (isolated molecules, 298.15 K, from a machine-learned potential, ±0.5 kcal/mol)

C=CC1CCCCC1Cc1ccccc1

bond  radicals formed                 bond dissociation enthalpy (kcal/mol)
C-C   C=CC1[CH]CCCC1 + [CH2]c1ccccc1  77.0
C-H   C=C[C]1CCCCC1Cc1ccccc1 + [H]    84.6
C-H   C=CC1CCCCC1[CH]c1ccccc1 + [H]   87.6
C-H   C=CC1CCCC[C]1Cc1ccccc1 + [H]    97.6
C-H   C=CC1CCC[CH]C1Cc1ccccc1 + [H]   98.6
C-H   C=CC1[CH]CCCC1Cc1ccccc1 + [H]   98.6
C-H   C=CC1C[CH]CCC1Cc1ccccc1 + [H]   99.3
C-C   [CH]=C + [CH]1CCCCC1Cc1ccccc1   99.4
C-H   C=CC1CC[CH]CC1Cc1ccccc1 + [H]   99.5
C-C   [CH2]C1CCCCC1C=C + [c]1ccccc1   102.7
C-H   C=[C]C1CCCCC1Cc1ccccc1 + [H]    107.0
C-H   C=CC1CCCCC1Cc1c[c]ccc1 + [H]    111.8
C-H   [CH]=CC1CCCCC1Cc1ccccc1 + [H]   111.9
C-H   C=CC1CCCCC1Cc1[c]cccc1 + [H]    111.9
C-H   C=CC1CCCCC1Cc1cc[c]cc1 + [H]    112.3

C=CC1CCCCC1Cl

bond  radicals formed         bond dissociation enthalpy (kcal/mol)
C-H   C=C[C]1CCCCC1Cl + [H]   83.5
C-Cl  C=CC1[CH]CCCC1 + [Cl]   85.9
C-H   C=CC1CCCC[C]1Cl + [H]   96.9
C-H   C=CC1CCC[CH]C1Cl + [H]  98.3
C-C   [CH]=C + ClC1[CH]CCCC1  98.3
C-H   C=CC1C[CH]CCC1Cl + [H]  99.0
C-H   C=CC1[CH]CCCC1Cl + [H]  99.4
C-H   C=CC1CC[CH]CC1Cl + [H]  99.6
C-H   C=[C]C1CCCCC1Cl + [H]   108.4
C-H   [CH]=CC1CCCCC1Cl + [H]  111.0

C=CC1CCCCC1F

bond  radicals formed        bond dissociation enthalpy (kcal/mol)
C-H   C=C[C]1CCCCC1F + [H]   84.5
C-H   C=CC1CCCC[C]1F + [H]   98.7
C-H   C=CC1C[CH]CCC1F + [H]  99.1
C-H   C=CC1CC[CH]CC1F + [H]  99.3
C-H   C=CC1[CH]CCCC1F + [H]  99.4
C-H   C=CC1CCC[CH]C1F + [H]  100.1
C-C   [CH]=C + FC1[CH]CCCC1  100.3
C-H   C=[C]C1CCCCC1F + [H]   108.3
C-H   [CH]=CC1CCCCC1F + [H]  110.6
C-F   C=CC1[CH]CCCC1 + [F]   115.2

C=CC1CCCCC1N

bond  radicals formed         bond dissociation enthalpy (kcal/mol)
C-H   C=C[C]1CCCCC1N + [H]    85.7
C-N   C=CC1[CH]CCCC1 + [NH2]  87.7
C-H   C=CC1CCCC[C]1N + [H]    91.1
C-H   C=CC1CC[CH]CC1N + [H]   99.1
C-H   C=CC1C[CH]CCC1N + [H]   99.1
C-H   C=CC1[CH]CCCC1N + [H]   99.2
C-H   C=CC1CCC[CH]C1N + [H]   99.6
N-H   C=CC1CCCCC1[NH] + [H]   100.8
C-C   [CH]=C + NC1[CH]CCCC1   101.2
C-H   C=[C]C1CCCCC1N + [H]    107.7
C-H   [CH]=CC1CCCCC1N + [H]   111.3